Calculated geometry of C[C@@H](OC(C)(C)CO)c1cnc([N+](=O)[O-])c(C#N)c1, C12H15N3O4 (isolated molecules, Å, at the energy minimum)

34
C[C@@H](OC(C)(C)CO)c1cnc([N+](=O)[O-])c(C#N)c1
C 1.0574 -1.2759 -2.1176
C 0.4180 -0.2242 -1.2253
O -0.9162 -0.6323 -0.9844
C -1.9274 0.3975 -0.8675
C -3.1458 -0.3431 -0.3515
C -1.5313 1.5108 0.0879
C -2.1797 0.9627 -2.2635
O -2.4553 -0.0510 -3.2040
C 1.1866 -0.0983 0.0708
C 2.2875 0.7472 0.1725
N 3.0336 0.8616 1.2723
C 2.6791 0.1469 2.3132
N 3.5238 0.3324 3.5131
O 2.9378 0.3262 4.5859
O 4.7171 0.4740 3.3385
C 1.5958 -0.7316 2.3539
C 1.2404 -1.5210 3.4949
N 0.8930 -2.2171 4.3518
C 0.8475 -0.8548 1.1833
H 0.9851 -2.2523 -1.6405
H 0.5466 -1.3131 -3.0782
H 2.1088 -1.0488 -2.2885
H 0.4423 0.7416 -1.7372
H -3.9848 0.3434 -0.2473
H -3.4309 -1.1346 -1.0397
H -2.9292 -0.7810 0.6215
H -1.3520 1.1169 1.0871
H -2.3451 2.2327 0.1502
H -0.6406 2.0450 -0.2422
H -1.3191 1.5627 -2.5821
H -3.0448 1.6245 -2.2331
H -1.8829 -0.7910 -2.9796
H 2.5857 1.3669 -0.6647
H -0.0009 -1.5231 1.1499

Rotational constants (GHz): 0.786, 0.193, 0.177